Heats of reaction (computed, gas phase, 298.15 K, from a machine-learned potential, ±3 kJ/mol)

reaction	type	ΔH (kJ/mol)
C=CNC(=O)c1ccc(Cl)o1 + hydrogen chloride (Cl) -> C=CNC(=O)c1ccco1 + chlorine (ClCl)	reverse of the chlorination of the aromatic ring	109.8
C=CNC=O + 2-methylfuran (Cc1ccco1) -> C=CNC(=O)c1ccco1 + methane (C)	reverse of the exchange of groups with methane	-35.8
C=CNC(=O)c1occc1Cl + hydrogen chloride (Cl) -> C=CNC(=O)c1ccco1 + chlorine (ClCl)	reverse of the chlorination of the aromatic ring	100.4
O=C(NC(Br)CBr)c1ccco1 -> C=CNC(=O)c1ccco1 + bromine (BrBr)	reverse of the addition of bromine to the C=C bond	106.9
CCNCc1nncs1 -> C=CNCc1nncs1 + hydrogen ([H][H])	reverse of the hydrogenation of the C=C bond	104.6
C=CNC + Cc1nncs1 -> C=CNCc1nncs1 + methane (C)	reverse of the exchange of groups with methane	-13.5
C=CNC(Cl)c1nncs1 + hydrogen chloride (Cl) -> C=CNCc1nncs1 + chlorine (ClCl)	reverse of the chlorination of a saturated carbon	127.4
CC(O)NCc1nncs1 -> C=CNCc1nncs1 + water (O)	reverse of the addition of water to the C=C bond	51.1